**Geometry and vibrations, calculated (gas phase, Å, at the energy minimum)**

CC[C@H]1N[C@@H]1[N+](=O)[O-], C4H8N2O2:

Harmonic vibrations (cm^-1): 70, 92, 151, 184, 246, 324, 356, 482, 510, 723, 732, 774, 858, 882, 923, 965, 1032, 1061, 1078, 1121, 1147, 1188, 1243, 1292, 1303, 1324, 1363, 1402, 1418, 1475, 1488, 1508, 1517, 1615, 3043, 3048, 3091, 3120, 3130, 3146, 3231, 3498
Zero-point energy: 342 kJ/mol
Entropy at 298.15 K (vibrations below 60 cm^-1 counted as 60): 371.2 J/(mol K)
Rotational constants (GHz): 5.553, 1.078, 1.014

16
C4H8N2O2
N 0.23 -1.32 0.43
H -1.29 0.21 0.24
O 0.09 0.39 3.54
H 0.41 0.80 -3.17
N -0.34 -0.26 2.60
O -1.39 -0.88 2.59
H 0.34 1.82 -0.88
H -1.16 0.52 -2.43
C -0.10 0.30 -2.35
H 1.53 0.53 -0.95
H 0.03 -0.78 -2.47
H 1.50 0.03 1.60
H -0.54 -1.88 0.77
C 0.48 -0.27 1.38
C -0.23 0.04 0.12
C 0.46 0.74 -1.01

C1CC[C@H](CN[C@]23CCCC[C@@H]2CCC3)[C@@H]2CCCC[C@H]2C1, C21H37N:

Harmonic vibrations (cm^-1): 12, 24, 54, 76, 97, 102, 111, 133, 166, 175, 192, 225, 228, 262, 280, 291, 302, 315, 344, 360, 366, 383, 402, 435, 441, 483, 483, 496, 517, 529, 548, 564, 602, 628, 660, 734, 747, 765, 776, 786, 804, 825, 832, 856, 857, 869, 872, 893, 908, 914, 927, 935, 941, 950, 951, 979, 987, 999, 1010, 1019, 1028, 1031, 1058, 1072, 1074, 1076, 1087, 1100, 1105, 1113, 1116, 1121, 1131, 1138, 1141, 1154, 1166, 1175, 1190, 1204, 1210, 1223, 1235, 1243, 1248, 1254, 1263, 1268, 1280, 1288, 1290, 1294, 1297, 1313, 1319, 1323, 1331, 1334, 1340, 1345, 1353, 1356, 1367, 1370, 1373, 1374, 1380, 1381, 1384, 1390, 1391, 1394, 1403, 1408, 1409, 1410, 1419, 1480, 1482, 1486, 1487, 1488, 1492, 1494, 1496, 1496, 1497, 1504, 1506, 1510, 1514, 1518, 1528, 1530, 2970, 2983, 2988, 3003, 3010, 3014, 3015, 3022, 3024, 3025, 3026, 3031, 3033, 3034, 3036, 3037, 3040, 3042, 3044, 3047, 3055, 3056, 3059, 3066, 3068, 3069, 3070, 3071, 3073, 3080, 3083, 3084, 3089, 3093, 3094, 3109, 3531
Zero-point energy: 1457 kJ/mol
Entropy at 298.15 K (vibrations below 60 cm^-1 counted as 60): 607.7 J/(mol K)
Rotational constants (GHz): 0.475, 0.168, 0.140

59
C21H37N
C -1.93 2.21 0.37
H 1.31 -1.41 -3.30
C 0.66 1.71 -1.51
H 3.69 -3.94 0.31
H 1.77 -4.93 1.46
C -2.83 2.50 1.58
H 3.13 -2.31 0.69
H 0.09 -3.60 2.65
H 2.57 -3.83 2.57
H -0.05 3.24 0.57
C -2.22 3.59 2.46
C 1.25 -2.43 -2.93
H 0.88 -2.10 2.16
H 0.79 1.89 2.51
H -2.98 1.59 2.18
C 0.64 -2.49 -0.58
C -0.43 2.23 0.76
H -0.42 -3.57 -2.10
H -0.45 -4.11 0.28
H -3.25 2.86 -1.18
C 0.66 -3.12 1.85
H -2.47 4.17 -0.33
C 0.03 -2.59 -1.98
H 1.24 0.94 -2.03
C 1.99 -3.87 1.65
C 2.80 -3.32 0.47
C -0.92 3.08 3.10
C 0.43 1.26 -0.06
H -0.51 -0.39 0.97
C -0.27 1.98 2.26
C -1.27 3.33 -1.89
C -0.58 2.04 -2.33
H -0.27 2.15 -3.37
H -2.02 4.46 1.83
H 3.12 -1.91 -1.91
H -0.50 4.05 -1.60
H -0.73 1.02 2.51
H 1.62 -0.74 -0.96
H 3.13 -3.53 -2.58
H -3.82 2.79 1.23
H -0.22 3.91 3.21
N 1.02 -1.11 -0.23
H -1.12 2.70 4.10
H 1.30 2.60 -1.49
C 2.50 -2.79 -2.08
H -1.10 -2.54 0.72
H -2.93 3.91 3.22
C -2.29 3.18 -0.76
C -0.08 -0.19 -0.01
H -2.17 1.20 0.02
H 1.41 1.24 0.42
H 1.15 -3.08 -3.80
H -0.74 -1.85 -2.17
C 1.93 -3.31 -0.77
H 1.59 -4.34 -0.94
C -0.17 -3.09 0.56
H -1.79 3.78 -2.74
H -1.29 1.21 -2.32
H -0.89 -0.32 -0.74

C(/C=C\C1CCC1)=C/C=C/c1ccncc1, C15H17N:

Harmonic vibrations (cm^-1): 16, 21, 36, 42, 96, 98, 142, 173, 176, 211, 262, 306, 374, 382, 389, 390, 505, 532, 560, 603, 634, 677, 712, 740, 759, 790, 791, 810, 829, 871, 871, 889, 911, 939, 947, 963, 972, 979, 997, 1003, 1007, 1011, 1015, 1038, 1090, 1104, 1108, 1131, 1187, 1206, 1224, 1236, 1246, 1254, 1258, 1264, 1266, 1271, 1282, 1292, 1308, 1339, 1350, 1366, 1410, 1444, 1482, 1483, 1492, 1516, 1530, 1594, 1617, 1643, 1671, 1679, 3056, 3059, 3070, 3083, 3117, 3120, 3130, 3136, 3146, 3154, 3170, 3171, 3173, 3183, 3189, 3190, 3202
Zero-point energy: 737 kJ/mol
Entropy at 298.15 K (vibrations below 60 cm^-1 counted as 60): 519.1 J/(mol K)
Rotational constants (GHz): 2.236, 0.130, 0.125

33
C15H17N
C -2.36 -1.42 -1.42
H -3.49 -0.68 1.02
C -1.35 -0.81 -0.77
H -1.53 -0.42 0.23
C -5.94 -2.49 -1.23
H 5.98 2.83 1.63
H -2.17 -1.81 -2.42
C 5.37 2.27 0.93
H -6.68 -3.00 -1.85
H 5.13 0.03 1.28
H 3.56 3.40 1.40
C -5.46 -1.45 0.73
H 0.12 0.47 1.16
H 5.95 2.05 0.04
C 1.02 -0.07 -0.74
H 0.10 -1.06 -2.33
C 2.08 1.15 1.16
H 3.86 3.40 -0.34
H -4.38 -2.64 -2.70
H -5.81 -1.13 1.70
H 1.95 -0.03 -1.30
H 3.54 0.93 -0.40
C -3.72 -1.63 -0.92
H 4.42 1.09 2.52
C -4.15 -1.20 0.34
C 1.03 0.53 0.59
H 1.93 1.54 2.16
C 4.66 1.00 1.46
C 3.97 2.83 0.57
C -0.04 -0.66 -1.33
C 3.43 1.37 0.59
N -6.36 -2.09 -0.03
C -4.66 -2.29 -1.71

C(/C=C\c1ccncc1)=C/C=C/C1CCC1, C15H17N:

Harmonic vibrations (cm^-1): 18, 36, 38, 60, 81, 124, 133, 170, 200, 222, 246, 323, 368, 390, 401, 417, 471, 492, 574, 610, 644, 675, 723, 757, 770, 784, 802, 812, 814, 862, 868, 892, 913, 939, 950, 970, 984, 992, 992, 1004, 1007, 1012, 1023, 1038, 1091, 1098, 1108, 1145, 1191, 1205, 1218, 1227, 1240, 1243, 1256, 1257, 1265, 1268, 1283, 1290, 1299, 1334, 1360, 1370, 1407, 1440, 1480, 1482, 1491, 1516, 1529, 1589, 1616, 1646, 1669, 1688, 3054, 3056, 3062, 3070, 3116, 3118, 3121, 3135, 3150, 3156, 3164, 3170, 3173, 3180, 3188, 3192, 3206
Zero-point energy: 737 kJ/mol
Entropy at 298.15 K (vibrations below 60 cm^-1 counted as 60): 517.2 J/(mol K)
Rotational constants (GHz): 2.414, 0.132, 0.129

33
C15H17N
H 2.07 3.18 -0.27
C 0.02 2.61 -0.28
C 1.54 5.71 -0.79
H 1.75 4.23 -2.50
C 0.66 -3.01 0.69
H 1.65 -3.37 0.96
H -1.42 -3.17 -1.13
C -2.30 -5.02 -0.51
H -1.00 2.97 -0.39
C 1.09 3.63 -0.42
H 1.13 6.69 -1.01
C -1.32 -6.14 1.20
H -3.09 -4.98 -1.25
C -0.35 -5.17 1.35
C -0.37 -4.04 0.53
C 0.97 4.94 0.42
C -1.38 -3.98 -0.43
H -1.32 -7.02 1.84
C 0.51 -1.67 0.56
H -0.08 5.19 0.58
H 1.25 0.96 0.07
C 0.23 1.31 -0.03
H -1.65 -1.55 0.40
C 1.11 4.53 -1.68
H 1.39 -1.07 0.70
H -1.85 0.76 -0.02
C -0.74 -0.97 0.34
H 1.50 4.98 1.36
C -0.85 0.36 0.10
N -2.30 -6.08 0.30
H 0.42 -5.28 2.11
H 0.09 4.67 -2.06
H 2.63 5.79 -0.74